Calculated bonds broken and formed (gas phase, 298.15 K, bond dissociation enthalpies in kJ/mol, machine-learned potential, ±2 kJ/mol)

CCC(O)C=CC(=O)C(C)=O + hydrogen bromide, Br -> bromomethane, CBr + CC(=O)C(=O)C=CC(C)O: ΔH 19.9 kJ/mol
  broken: C-C in CCC(O)C=CC(=O)C(C)=O 379.1, Br-H in hydrogen bromide, Br 364.7
  formed: C-Br in bromomethane, CBr 293.5, C-H in CC(=O)C(=O)C=CC(C)O 430.4